## (Cu2S)5 clusters (±0.05 eV), calculated

isomer,shape,neighbours per atom,relative energy (eV)
A,compact,2.5,0.0
B,compact,2.7,0.1
C,long,2.5,0.2
D,compact,2.4,0.3
E,compact,2.7,0.5

Isomer A (Å):
S -0.684 3.595 0.933
Cu 1.155 0.464 -0.787
Cu 1.120 2.230 1.075
S -2.011 -0.655 1.420
Cu -2.426 1.493 -1.527
S 0.002 1.449 4.673
Cu -0.416 2.762 2.991
Cu 1.413 0.831 3.134
Cu -0.345 2.493 -0.936
Cu -1.676 1.562 1.081
Cu -1.229 -0.350 -0.609
Cu 0.252 -0.550 1.394
S 2.298 0.323 1.115
S -0.439 0.780 -2.371
Cu -1.189 0.287 3.274

Neighbours:
Cu: 9 with 2 S, 1 with 1 S
S: 4 with 4 Cu, 1 with 3 Cu

Isomer B (Å):
15
Cu10S5
Cu     -1.192     -0.409      1.107
Cu      0.840      0.535      2.287
S      -1.205      1.422      2.402
Cu      1.835     -1.426     -0.421
Cu     -1.331      2.012     -1.640
Cu     -2.595      1.547      0.620
Cu      0.157      0.091     -1.283
S       2.643     -0.596      1.573
Cu      0.705     -1.842      1.570
S       0.907      2.202     -1.374
S      -0.555     -1.907     -0.480
S      -3.386      1.329     -1.398
Cu      2.073      0.993      0.098
Cu     -2.250     -0.505     -1.139
Cu     -0.128      2.201      0.605

Neighbours:
Cu: 10 with 2 S
S: 3 with 4 Cu, 1 with 5 Cu, 1 with 3 Cu

Isomer C (Å):
Cu (-2.04, -0.41, -0.83); Cu (1.75, -1.47, -1.14); Cu (0.24, 0.59, -1.24); Cu (2.47, 0.91, -0.04); Cu (4.32, -2.00, 1.58); Cu (-1.34, 1.90, 0.23); S (3.67, -0.95, -0.17); Cu (2.01, -1.16, 1.38); Cu (0.50, 0.86, 1.59); S (-3.21, 0.82, 0.53); Cu (-0.27, -1.69, 0.42); Cu (-1.76, -0.20, 1.80); S (-0.34, -1.51, -1.82); S (0.14, -1.14, 2.56); S (0.84, 2.39, -0.02)

Neighbours:
Cu: 9 with 2 S, 1 with 1 S
S: 4 with 4 Cu, 1 with 3 Cu

---

## (InP)3 clusters (from a machine-learned potential, ±0.05 eV)

isomer  shape    neighbours per atom  relative energy (eV)
A       compact  3.7                  0.0
B       compact  3.3                  0.6
C       compact  3.3                  0.8
D       compact  3.0                  0.8
E       long     3.0                  1.0
F       compact  2.7                  1.0

Isomer A (Å):
6
In3P3
P      -1.383      0.638      0.145
P      -1.887     -0.280     -1.784
In     -0.466     -2.614     -2.411
In     -4.000     -0.595     -0.005
P      -1.391     -1.554      0.017
In      0.874     -0.107     -1.003

Neighbours:
In: 2 with 3 P, 1 with 2 P
P: 2 with 3 In and 2 P, 1 with 2 In and 2 P

Isomer B (Å):
In -0.044 -1.631 -2.357
P 0.774 0.228 1.429
In 1.906 0.295 -1.024
In -0.264 2.339 -0.387
P 0.882 -1.713 0.466
P -0.822 -0.371 0.015

Neighbours:
In: 2 with 2 P, 1 with 3 P
P: 2 with 2 In and 2 P, 1 with 3 In and 2 P

Isomer C (Å):
P -0.208 0.597 1.483
In 2.219 1.251 2.691
In -0.528 -2.315 1.011
P -1.910 -0.060 0.418
In -0.002 0.335 -1.466
P 1.498 -0.468 0.706

Neighbours:
In: 2 with 3 P, 1 with 2 P
P: 1 with 3 In and 2 P, 1 with 2 In and 1 P, 1 with 3 In and 1 P

---

## (TlCl)4 clusters (machine-learned potential, ±0.05 eV)

isomer	shape	neighbours per atom	relative energy (eV)
A	round	3.0	0.0
B	compact	2.2	0.5
C	compact	2.5	0.7

Isomer A (Å):
Cl (-1.73, -1.24, -0.16); Tl (-1.00, 1.06, -1.75); Tl (0.62, -2.80, -0.76); Cl (1.48, -0.39, -2.10); Cl (0.25, 1.96, 0.69); Cl (1.69, -1.50, 1.59); Tl (-0.76, -0.18, 2.35); Tl (2.82, 0.75, 0.18)

Neighbours:
Cl: 4 with 3 Tl
Tl: 4 with 3 Cl

Isomer B (Å):
Cl -0.490 -1.080 1.873
Tl -0.896 -2.612 -0.666
Cl 1.953 -2.322 -0.473
Cl -1.332 0.044 -1.511
Cl -0.724 2.741 1.104
Tl -2.680 0.883 0.994
Tl 2.032 -2.227 2.230
Tl 1.032 1.004 -0.195

Neighbours:
Cl: 3 with 2 Tl, 1 with 3 Tl
Tl: 3 with 2 Cl, 1 with 3 Cl

Isomer C (Å):
Cl 1.484 -1.043 -0.074
Tl -2.885 1.090 1.433
Tl 0.275 -0.163 -2.671
Tl 1.389 1.914 0.365
Cl -0.624 0.344 2.845
Cl 2.001 1.894 -2.356
Tl 0.761 -1.997 2.361
Cl -1.346 1.478 -0.768

Neighbours:
Cl: 2 with 3 Tl, 2 with 2 Tl
Tl: 2 with 2 Cl, 2 with 3 Cl